Enthalpies of isomers, calculated (gas phase, 298.15 K)

C16H21N3O2S (±0.3 kcal/mol)

isomer: enthalpy above the lowest of these (kcal/mol)
- CSc1c(/C=C/[C@@H]2CNCN2)ccc(NC(C)=O)c1C(C)=O: 0.0
- CSc1c(/C=C\[C@@H]2CNCN2)ccc(NC(C)=O)c1C(C)=O: 0.6

C12H11NS (±0.2 kcal/mol)

- C(=N\c1scc2ccccc12)/C1CC1: 0.0
- C(=N/c1scc2ccccc12)/C1CC1: 3.5

C12H13NO (±0.6 kcal/mol)

- C=C[C@@H]1CC(=O)N(c2ccccc2)C1: 0.0
- CC(C)c1ccc(-c2ccncc2)o1: 5.5
- CC(=O)C/N=C/C=C/c1ccccc1: 18.1
- C#CCCc1cccc(NC(C)=O)c1: 23.0
- CC(=O)CC1=C[C@@H](c2ccncc2)C1: 31.7
- CO/C=C/C=C/C=C/c1ccncc1: 39.3
- CC(=O)NC1=C[C@@H]1Cc1ccccc1: 39.8
- C=CC(C=C)O/C=C\c1ccncc1: 49.7

C11H16N4O4S2 (±0.3 kcal/mol)

- O=C[C@@H]1[C@@H](CO)NCN1/C(=N\c1cncs1)O[C@@H](O)CS: 0.0
- O=C[C@@H]1[C@@H](CO)NCN1/C(=N\c1cncs1)O[C@H](O)CS: 0.2
- O=C[C@@H]1[C@@H](CO)NCN1/C(=N/c1cncs1)O[C@H](O)CS: 2.0
- O=C[C@@H]1[C@@H](CO)NCN1/C(=N/c1cncs1)O[C@@H](O)CS: 2.1

C4H5N5O (±0.5 kcal/mol)

- NN(C=O)c1ccnnn1: 0.0
- CN(C#N)Cc1nnon1: 22.4

C12H11NO3 (±0.7 kcal/mol)

- COC(=O)c1ccc2c(C(C)=O)c[nH]c2c1: 0.0
- COC(=O)c1c[nH]c2cc(C(C)=O)ccc12: 0.1
- CC(=O)Oc1ccc2c(C(C)=O)c[nH]c2c1: 1.6
- CC(=O)Oc1c[nH]c2cc(C(C)=O)ccc12: 5.2

C6H8O (±0.17 kcal/mol)

- C=C/C=C(\C)C=O: 0.0
- C=C/C=C(/C)C=O: 2.4

C12H12N2O3 (±0.3 kcal/mol)

- NC(=O)[C@@H]1C(=O)NC(=O)[C@H]1Cc1ccccc1: 0.0
- NC(=O)[C@@H]1C(=O)NC(=O)[C@@H]1Cc1ccccc1: 2.3